## Calculated reaction enthalpies from bond strengths (isolated molecules, 298.15 K, bond dissociation enthalpies in kJ/mol, ±2 kJ/mol)

CC(N)(C#N)C(F)F + C → CC(F)F + CC(N)C#N; broken C-C in CC(N)(C#N)C(F)F 320, C-H in C 438; formed C-C in CC(F)F 406, C-H in CC(N)C#N 347; ΔH 758 - 753 = 5 kJ/mol

COC(CCl)(CC(F)(F)F)OC + ClCl → COC(CCl)(OC)C(Cl)C(F)(F)F + Cl; broken C-H in COC(CCl)(CC(F)(F)F)OC 434, Cl-Cl in ClCl 242; formed C-Cl in COC(CCl)(OC)C(Cl)C(F)(F)F 318, H-Cl in Cl 431; ΔH 676 - 749 = -73 kJ/mol

CC(=O)COc1cccc(C=O)c1 + ClCl → O=Cc1cccc(OCC(=O)CCl)c1 + Cl; broken C-H in CC(=O)COc1cccc(C=O)c1 401, Cl-Cl in ClCl 242; formed C-Cl in O=Cc1cccc(OCC(=O)CCl)c1 312, H-Cl in Cl 431; ΔH 643 - 743 = -100 kJ/mol

N#CC(O)CCN + C → CC(O)C#N + CCN; broken C-C in N#CC(O)CCN 348, C-H in C 438; formed C-C in CC(O)C#N 330, C-H in CCN 426; ΔH 786 - 756 = 30 kJ/mol

NC(=O)c1ccc(Cc2ccccc2)o1 + ClCl → Cl + NC(=O)c1ccc(Cc2ccc(Cl)cc2)o1; broken H-C in NC(=O)c1ccc(Cc2ccccc2)o1 473, Cl-Cl in ClCl 242; formed H-Cl in Cl 431, C-Cl in NC(=O)c1ccc(Cc2ccc(Cl)cc2)o1 406; ΔH 715 - 837 = -122 kJ/mol